Calculated conformers (isolated molecules, atoms numbered as in the SMILES, hydrogens last, ±0.1 kcal/mol)

**c1ncc2c(n1)CC[C@@H]1C[C@@H](CC[C@@H]3CCCS3)C[C@H]21**

conformer: shape | relative energy (kcal/mol)
1: C10-C11-C12-C13 -174°; C11-C12-C13-C14 -177°; C12-C13-C14-C15 -179° | 0.00
2: C10-C11-C12-C13 180°; C11-C12-C13-C14 56°; C12-C13-C14-C15 176° | 0.03
3: C10-C11-C12-C13 -62°; C11-C12-C13-C14 -178°; C12-C13-C14-C15 -180° | 0.23
4: C10-C11-C12-C13 -57°; C11-C12-C13-C14 -58°; C12-C13-C14-C15 -62° | 0.29
5: C10-C11-C12-C13 -63°; C11-C12-C13-C14 -175°; C12-C13-C14-C15 -65° | 0.44

**c1ncc2c(n1)CC[C@@H]1C[C@@H](CC[C@H]3CCCS3)C[C@@H]21**

1: C10-C11-C12-C13 -71°; C11-C12-C13-C14 178°; C12-C13-C14-C15 179° | 0.00
2: C10-C11-C12-C13 180°; C11-C12-C13-C14 177°; C12-C13-C14-C15 178° | 0.05
3: C10-C11-C12-C13 179°; C11-C12-C13-C14 177°; C12-C13-C14-C15 178° | 0.30
4: C10-C11-C12-C13 180°; C11-C12-C13-C14 177°; C12-C13-C14-C15 64° | 0.47
5: C10-C11-C12-C13 177°; C11-C12-C13-C14 58°; C12-C13-C14-C15 61° | 0.88

**c1ncc2c(n1)CC[C@@H]1C[C@@H](CC[C@H]3CCCS3)C[C@H]21**

1: C10-C11-C12-C13 -64°; C11-C12-C13-C14 -179°; C12-C13-C14-C15 178° | 0.00
2: C10-C11-C12-C13 -178°; C11-C12-C13-C14 -180°; C12-C13-C14-C15 179° | 0.24
3: C10-C11-C12-C13 -75°; C11-C12-C13-C14 171°; C12-C13-C14-C15 176° | 0.61
4: C10-C11-C12-C13 -62°; C11-C12-C13-C14 -178°; C12-C13-C14-C15 67° | 0.67
5: C10-C11-C12-C13 -157°; C11-C12-C13-C14 -60°; C12-C13-C14-C15 -176° | 1.01

**c1ncc2c(n1)CC[C@@H]1CCC[C@H]21**

1: differs in other angles | 0.00
2: differs in other angles | 0.89

**c1ncc2c(n1)CC[C@@H]1NCCC[C@H]21**

1: C8 on C9 equatorial; C4 on C14 axial | 0.00
2: differs in other angles | 1.49
3: differs in other angles | 1.79
4: differs in other angles | 3.33

**c1ncc2c(n1)CCCCC2**

1: differs in other angles | 0.00
2: differs in other angles | 2.88
3: differs in other angles | 3.31